# Calculated conformers (isolated molecules, atoms numbered as in the SMILES, hydrogens last, from a machine-learned potential, ±0.4 kJ/mol)

## CC(=O)/C=C\c1cccc(Cc2ccccc2)c1

conformer: shape | relative energy (kJ/mol)
1: C1-C2-C4-C5 -52°; C4-C5-C6-C7 146°; C9-C10-C11-C12 -123°; C10-C11-C12-C13 76° | 0.00
2: C1-C2-C4-C5 39°; C4-C5-C6-C7 -136°; C9-C10-C11-C12 60°; C10-C11-C12-C13 79° | 8.25

## CC(=O)/C=C/c1cccc(Cl)c1

1: C1-C2-C4-C5 -1°; C4-C5-C6-C7 -1° | 0.00
2: C1-C2-C4-C5 178°; C4-C5-C6-C7 176° | 0.78
3: C1-C2-C4-C5 178°; C4-C5-C6-C7 -9° | 1.64

## CC(=O)/C=C\c1cccc(Oc2ccccc2)c1

1: C1-C2-C4-C5 155°; C4-C5-C6-C7 145°; C9-C10-O11-C12 -151°; C10-O11-C12-C13 -145° | 0.00
2: C1-C2-C4-C5 -167°; C4-C5-C6-C7 -142°; C9-C10-O11-C12 151°; C10-O11-C12-C13 -37° | 0.12
3: C1-C2-C4-C5 -56°; C4-C5-C6-C7 146°; C9-C10-O11-C12 -171°; C10-O11-C12-C13 -107° | 0.21
4: C1-C2-C4-C5 -54°; C4-C5-C6-C7 -37°; C9-C10-O11-C12 37°; C10-O11-C12-C13 45° | 3.56
5: C1-C2-C4-C5 -30°; C4-C5-C6-C7 -48°; C9-C10-O11-C12 -151°; C10-O11-C12-C13 50° | 4.16

## CC(=O)/C=C/c1ccccc1

1: C1-C2-C4-C5 0°; C4-C5-C6-C7 180° | 0.00
2: C1-C2-C4-C5 178°; C4-C5-C6-C7 -9° | 1.59